**Computed vibrations (isolated molecules, harmonic)**

COCC(=O)/C=C\c1ccc(F)cc1, C11H11FO2

Vibrational wavenumbers, cm⁻¹: 13, 28, 58, 96, 126, 143, 164, 203, 240, 281, 376, 393, 403, 425, 433, 500, 509, 525, 633, 647, 711, 715, 739, 796, 834, 845, 872, 908, 964, 966, 1014, 1021, 1032, 1035, 1120, 1139, 1185, 1186, 1189, 1212, 1231, 1271, 1288, 1310, 1330, 1362, 1370, 1443, 1469, 1485, 1488, 1504, 1513, 1550, 1621, 1646, 1656, 1737, 3001, 3028, 3062, 3091, 3131, 3147, 3180, 3181, 3213, 3219, 3245
Zero-point energy: 123.6 kcal/mol
Entropy at 298.15 K (vibrations below 60 cm^-1 counted as 60): 480.0 J/(mol K)
Rotational constants (GHz): 1.880, 0.275, 0.258

C#CC[C@H]1C(=O)NC(=O)[C@H]1B(O)O, C7H8BNO4

Vibrational wavenumbers, cm⁻¹: 49, 66, 89, 108, 155, 174, 216, 255, 300, 351, 368, 394, 422, 531, 540, 563, 609, 635, 644, 652, 665, 672, 708, 761, 785, 802, 859, 910, 963, 975, 1018, 1038, 1104, 1130, 1178, 1209, 1224, 1242, 1285, 1328, 1364, 1376, 1383, 1397, 1450, 1482, 1778, 1835, 2174, 3016, 3070, 3105, 3126, 3460, 3625, 3687, 3848
Zero-point energy: 97.4 kcal/mol
Entropy at 298.15 K (vibrations below 60 cm^-1 counted as 60): 453.0 J/(mol K)
Rotational constants (GHz): 1.115, 0.767, 0.619